Isomers, computed (gas phase, 298.15 K, machine-learned potential, ±1.2 kJ/mol)

C10H9NO4:

isomer: enthalpy above the lowest of these (kJ/mol)
COC(=O)/C=C/c1ccc([N+](=O)[O-])cc1: 0.0
COC(=O)/C=C\c1ccc([N+](=O)[O-])cc1: 19.5

C4H7NO2:

N[C@H]1C[C@@H]1C(=O)O: 0.0
NC(=O)[C@H]1C[C@H]1O: 8.0
O=C(O)[C@H]1CCN1: 25.7
O=C(O)C[C@H]1CN1: 30.6
NC(=O)[C@H]1CCO1: 32.0
CC(=O)O[C@H]1CN1: 68.0
COC(=O)[C@H]1CN1: 70.3
CC(=O)N1C[C@H]1O: 73.2
CC(=O)ON1CC1: 203.3
N[C@H]1C=CCOO1: 289.1
O=[N+]([O-])C1CCC1: 298.3
C[C@H]1C[C@@H]1[N+](=O)[O-]: 301.5